**Computed tautomers (gas phase, 298.15 K, machine-learned potential, ±0.5 kcal/mol)**

tautomer A,tautomer B,ΔH (A to B) (kcal/mol),ΔG (A to B) (kcal/mol)
C=C(O)Oc1cccc(SC)c1,CSc1cccc(OC(C)=O)c1,-24.0,-24.5
N=C(O)C1CC(CO)CO1,NC(=O)C1CC(CO)CO1,-12.8,-13.1
NC(O)=C1CC(CO)CO1,NC(=O)C1CC(CO)CO1,-24.9,-25.0
FC(F)(F)C=C(S)C(F)(F)F,FC(F)(F)CC(=S)C(F)(F)F,0.9,1.8
CP(C)CCN=O,CP(C)CC=NO,-16.5,-15.7
C=C(O)OC(=O)CC(=O)C(F)F,CC(=O)OC(=O)CC(=O)C(F)F,-19.3,-20.0
CC(=O)OC(O)=CC(O)=C(F)F,CC(=O)OC(=O)CC(=O)C(F)F,-27.0,-26.9
C=C(O)OC(=O)CC(O)=C(F)F,CC(=O)OC(=O)CC(=O)C(F)F,-32.0,-33.1
CC(=O)OC(=O)C=C(O)C(F)F,CC(=O)OC(=O)CC(=O)C(F)F,1.8,1.4
OC1=NCC(Cl)C1,O=C1CC(Cl)CN1,-10.6,-10.8
OC1=CC(Cl)CN1,O=C1CC(Cl)CN1,-22.8,-22.9
O=CC(O)Cc1ccccc1,O=C(CO)Cc1ccccc1,-3.4,-3.7
OCC(O)=Cc1ccccc1,O=C(CO)Cc1ccccc1,-8.5,-8.9
OC=C(O)Cc1ccccc1,O=C(CO)Cc1ccccc1,-8.7,-8.9